Bond dissociation enthalpies (calculated, gas phase, 298.15 K, some bonds left out, from a machine-learned potential, ±2 kJ/mol)

**CNC1CCCc2ccccc2C1**

bond	radicals formed	bond dissociation enthalpy (kJ/mol)
C-N	methyl radical, [CH3] + [NH]C1CCCc2ccccc2C1	341.0
C-N	C[NH] + [CH]1CCCc2ccccc2C1	343.3
C-H	CNC1CC[CH]c2ccccc2C1 + hydrogen atom, [H]	378.2
C-H	CN[C]1CCCc2ccccc2C1 + hydrogen atom, [H]	380.2
C-H	CNC1[CH]c2ccccc2CCC1 + hydrogen atom, [H]	382.5
C-H	[CH2]NC1CCCc2ccccc2C1 + hydrogen atom, [H]	383.6
N-H	C[N]C1CCCc2ccccc2C1 + hydrogen atom, [H]	395.0
C-H	CNC1C[CH]Cc2ccccc2C1 + hydrogen atom, [H]	410.5
C-H	CNC1[CH]CCc2ccccc2C1 + hydrogen atom, [H]	413.6
C-H	CNC1CCCc2ccc[c]c2C1 + hydrogen atom, [H]	469.7
C-H	CNC1CCCc2[c]cccc2C1 + hydrogen atom, [H]	469.8
C-H	CNC1CCCc2c[c]ccc2C1 + hydrogen atom, [H]	471.4
C-H	CNC1CCCc2cc[c]cc2C1 + hydrogen atom, [H]	471.5

**CNC1CCN(C(C)c2ccn[nH]2)CN1**

bond	radicals formed	bond dissociation enthalpy (kJ/mol)
C-N	CNC1CC[N]CN1 + C[CH]c1ccn[nH]1	293.6
C-C	CNC1CCN([CH]c2ccn[nH]2)CN1 + methyl radical, [CH3]	313.3
C-N	methyl radical, [CH3] + CC(c1ccn[nH]1)N1CCC([NH])NC1	347.8
C-H	CNC1CCN([C](C)c2ccn[nH]2)CN1 + hydrogen atom, [H]	352.7
C-H	CN[C]1CCN(C(C)c2ccn[nH]2)CN1 + hydrogen atom, [H]	382.6
C-H	[CH2]NC1CCN(C(C)c2ccn[nH]2)CN1 + hydrogen atom, [H]	390.2
C-H	CNC1C[CH]N(C(C)c2ccn[nH]2)CN1 + hydrogen atom, [H]	391.1
C-H	CNC1CCN(C(C)c2ccn[nH]2)[CH]N1 + hydrogen atom, [H]	394.0
N-H	CNC1CCN(C(C)c2ccn[nH]2)C[N]1 + hydrogen atom, [H]	408.8
C-H	CNC1[CH]CN(C(C)c2ccn[nH]2)CN1 + hydrogen atom, [H]	425.3
C-H	[CH2]C(c1ccn[nH]1)N1CCC(NC)NC1 + hydrogen atom, [H]	425.6
C-C	C[CH]N1CCC(NC)NC1 + [c]1ccn[nH]1	434.0
N-H	CNC1CCN(C(C)C2=CC=N[N]2)CN1 + hydrogen atom, [H]	448.8
C-H	CNC1CCN(C(C)c2c[c]n[nH]2)CN1 + hydrogen atom, [H]	489.5
C-H	CNC1CCN(C(C)c2[c]cn[nH]2)CN1 + hydrogen atom, [H]	503.7

**CNC1CCNC1**

bond	radicals formed	bond dissociation enthalpy (kJ/mol)
C-N	methyl radical, [CH3] + [NH]C1CCNC1	341.0
C-N	C[NH] + [CH]1CCNC1	342.7
C-H	CN[C]1CCNC1 + hydrogen atom, [H]	385.1
C-H	CNC1[CH]NCC1 + hydrogen atom, [H]	386.2
C-H	CNC1C[CH]NC1 + hydrogen atom, [H]	386.2
N-H	CNC1CC[N]C1 + hydrogen atom, [H]	389.4
C-H	[CH2]NC1CCNC1 + hydrogen atom, [H]	390.1
N-H	C[N]C1CCNC1 + hydrogen atom, [H]	399.1
C-H	CNC1[CH]CNC1 + hydrogen atom, [H]	411.6

**CNC1CCNCC1**

bond	radicals formed	bond dissociation enthalpy (kJ/mol)
C-N	methyl radical, [CH3] + [NH]C1CCNCC1	341.5
C-N	C[NH] + [CH]1CCNCC1	346.6
C-H	CN[C]1CCNCC1 + hydrogen atom, [H]	381.8
C-H	CNC1C[CH]NCC1 + hydrogen atom, [H]	384.0
C-H	[CH2]NC1CCNCC1 + hydrogen atom, [H]	386.5
N-H	C[N]C1CCNCC1 + hydrogen atom, [H]	396.3
N-H	CNC1CC[N]CC1 + hydrogen atom, [H]	399.0
C-H	CNC1[CH]CNCC1 + hydrogen atom, [H]	423.5